Bond lengths and angles, computed (gas phase, atoms numbered as in the SMILES, hydrogens last)

CP(C)c1cccc(N(N)C=O)c1

bond: length (Å)
- C1-P2: 1.838
- P2-C3: 1.839
- P2-C4: 1.835
- C4:C5: 1.396
- C5:C6: 1.391
- C6:C7: 1.388
- C7:C8: 1.396
- C8-N9: 1.416
- N9-N10: 1.410
- N9-C11: 1.363
- C11=O12: 1.215
- C8:C13: 1.391
- C13:C4: 1.396

angle: value (degrees)
- C1-P2-C3: 99.0
- C1-P2-C4: 100.7
- C3-P2-C4: 99.9
- P2-C4-C5: 118.0
- P2-C4-C13: 122.9
- C5-C4-C13: 119.2
- C4-C5-C6: 120.4
- C5-C6-C7: 120.4
- C6-C7-C8: 119.5
- C7-C8-N9: 119.5
- C7-C8-C13: 120.2
- N9-C8-C13: 120.3
- C8-N9-N10: 117.6
- C8-N9-C11: 122.9

CP(C)c1cccc(NC(=O)N[C@@H]2CN[C@@H]3CCC[C@@H]3C2)c1

bond: length (Å)
- C1-P2: 1.833
- P2-C3: 1.842
- P2-C4: 1.828
- C4:C5: 1.395
- C5:C6: 1.393
- C6:C7: 1.386
- C7:C8: 1.397
- C8-N9: 1.406
- N9-C10: 1.391
- C10=O11: 1.218
- C10-N12: 1.363
- N12-C13: 1.451
- C13-C14: 1.524
- C14-N15: 1.453
- N15-C16: 1.455
- C16-C17: 1.545
- C17-C18: 1.546
- C18-C19: 1.544
- C19-C20: 1.526
- C20-C21: 1.527
- C8:C22: 1.393
- C22:C4: 1.399
- C21-C13: 1.521
- C20-C16: 1.531

angle: value (degrees)
- C1-P2-C3: 98.9
- C1-P2-C4: 101.6
- C3-P2-C4: 98.7
- P2-C4-C5: 124.1
- P2-C4-C22: 116.9
- C5-C4-C22: 118.9
- C4-C5-C6: 120.1
- C5-C6-C7: 120.7
- C6-C7-C8: 119.9
- C7-C8-N9: 119.5
- C7-C8-C22: 119.2
- N9-C8-C22: 121.2
- C8-N9-C10: 127.9
- N9-C10-O11: 120.1